# Molecules in contact (computed, gas phase, best geometry found, against the relaxed molecules far apart, ±0.1 kcal/mol)

{"pair": "Cl (hydrogen chloride) with CF (fluoromethane)", "binding_energy_kcal_per_mol": 3.8}

7
Cl and CF, binding energy 3.8 kcal/mol
Cl 1.0963 1.9034 -1.7677
H 0.7500 0.6955 -1.5142
C -0.3926 -0.5004 0.7245
F 0.0443 -0.8601 -0.5484
H -1.4621 -0.6785 0.7787
H 0.1358 -1.1121 1.4493
H -0.1716 0.5522 0.8779